Conformers (calculated, gas phase, atoms numbered as in the SMILES, hydrogens last, machine-learned potential, ±0.1 kcal/mol):

CC(=O)[C@@H]1CC[C@@H](S[C@@H]2N[C@@H]3CC[C@@H]3S2)C[C@H]2CS[C@@H]2C1:

| conformer | shape | ΔE (kcal/mol) |
| --- | --- | --- |
| 1 | C1-C2-C4-C5 -85°; C6-C7-S8-C9 -75°; C7-S8-C9-N10 -59° | 0.00 |
| 2 | C1-C2-C4-C5 -63°; C6-C7-S8-C9 -77°; C7-S8-C9-N10 -79° | 1.75 |
| 3 | C1-C2-C4-C5 -173°; C6-C7-S8-C9 -77°; C7-S8-C9-N10 -76° | 2.02 |
| 4 | C1-C2-C4-C5 -58°; C6-C7-S8-C9 55°; C7-S8-C9-N10 -89° | 3.00 |
| 5 | C1-C2-C4-C5 54°; C6-C7-S8-C9 -76°; C7-S8-C9-N10 -74° | 3.06 |

CC(=O)[C@@H]1CC[C@@H](S[C@@H]2N[C@@H]3CC[C@H]3S2)C[C@H]2CS[C@H]2C1:

| conformer | shape | ΔE (kcal/mol) |
| --- | --- | --- |
| 1 | C1-C2-C4-C5 -149°; C6-C7-S8-C9 -69°; C7-S8-C9-N10 -69° | 0.00 |
| 2 | C1-C2-C4-C5 13°; C6-C7-S8-C9 -161°; C7-S8-C9-N10 -82° | 1.96 |
| 3 | C1-C2-C4-C5 6°; C6-C7-S8-C9 -75°; C7-S8-C9-N10 -72° | 2.19 |
| 4 | C1-C2-C4-C5 -1°; C6-C7-S8-C9 71°; C7-S8-C9-N10 -78° | 2.26 |
| 5 | C1-C2-C4-C5 -176°; C6-C7-S8-C9 74°; C7-S8-C9-N10 -144° | 2.51 |

CC(=O)[C@@H]1CC[C@@H](Sc2ccc3ccncc3c2)CN1:

| conformer | shape | ΔE (kcal/mol) |
| --- | --- | --- |
| 1 | C1-C2-C4-C5 -89°; C6-C7-S8-C9 -176°; C7-S8-C9-C10 60°; C2 on C4 equatorial; S8 on C7 equatorial | 0.00 |
| 2 | C1-C2-C4-C5 -86°; C6-C7-S8-C9 -172°; C7-S8-C9-C10 68°; C2 on C4 equatorial; S8 on C7 equatorial | 0.04 |
| 3 | C1-C2-C4-C5 -87°; C6-C7-S8-C9 -173°; C7-S8-C9-C10 -112°; C2 on C4 equatorial; S8 on C7 equatorial | 0.43 |
| 4 | C1-C2-C4-C5 177°; C6-C7-S8-C9 65°; C7-S8-C9-C10 92°; C2 on C4 equatorial; S8 on C7 equatorial | 1.32 |
| 5 | C1-C2-C4-C5 -47°; C6-C7-S8-C9 -72°; C7-S8-C9-C10 107°; C2 on C4 axial; S8 on C7 axial | 1.78 |

CC(=O)[C@@H]1CC[C@@]1(F)CC(=O)[C@@H]1CCCC[C@H](C)CC1:

| conformer | shape | ΔE (kcal/mol) |
| --- | --- | --- |
| 1 | C1-C2-C4-C5 -174°; C6-C7-C9-C10 168°; C7-C9-C10-O11 -11°; C9-C10-C12-C13 60° | 0.00 |
| 2 | C1-C2-C4-C5 -174°; C6-C7-C9-C10 166°; C7-C9-C10-O11 -2°; C9-C10-C12-C13 98° | 0.80 |
| 3 | C1-C2-C4-C5 -175°; C6-C7-C9-C10 174°; C7-C9-C10-O11 -36°; C9-C10-C12-C13 45° | 1.00 |
| 4 | C1-C2-C4-C5 39°; C6-C7-C9-C10 -69°; C7-C9-C10-O11 82°; C9-C10-C12-C13 -81° | 1.60 |
| 5 | C1-C2-C4-C5 1°; C6-C7-C9-C10 60°; C7-C9-C10-O11 -18°; C9-C10-C12-C13 -84° | 1.68 |

CC(=O)[C@@H]1CC[C@@]1(F)CC(=O)[C@H]1CCCC[C@@H](C)CC1:

| conformer | shape | ΔE (kcal/mol) |
| --- | --- | --- |
| 1 | C1-C2-C4-C5 -176°; C6-C7-C9-C10 171°; C7-C9-C10-O11 -80°; C9-C10-C12-C13 79° | 0.00 |
| 2 | C1-C2-C4-C5 -174°; C6-C7-C9-C10 169°; C7-C9-C10-O11 -12°; C9-C10-C12-C13 -80° | 1.59 |
| 3 | C1-C2-C4-C5 5°; C6-C7-C9-C10 -65°; C7-C9-C10-O11 77°; C9-C10-C12-C13 171° | 2.23 |
| 4 | C1-C2-C4-C5 166°; C6-C7-C9-C10 52°; C7-C9-C10-O11 75°; C9-C10-C12-C13 155° | 2.40 |
| 5 | C1-C2-C4-C5 165°; C6-C7-C9-C10 60°; C7-C9-C10-O11 -10°; C9-C10-C12-C13 150° | 2.41 |

CC(=O)[C@@H]1CC[C@@]2(C(N)=O)CCC[C@@H]2SC1:

| conformer | shape | ΔE (kcal/mol) |
| --- | --- | --- |
| 1 | C1-C2-C4-C5 -83°; C6-C7-C8-N9 -150°; C7-C8-N9-H25 31° | 0.00 |
| 2 | C1-C2-C4-C5 60°; C6-C7-C8-N9 -143°; C7-C8-N9-H25 24° | 0.38 |
| 3 | C1-C2-C4-C5 58°; C6-C7-C8-N9 -153°; C7-C8-N9-H25 31° | 1.02 |
| 4 | C1-C2-C4-C5 72°; C6-C7-C8-N9 -84°; C7-C8-N9-H25 -177° | 3.58 |